Isomers (calculated, isolated molecules, 298.15 K)

C6H8O4 (±0.2 kcal/mol):

| isomer | ΔH relative to the lowest isomer listed (kcal/mol) |
| --- | --- |
| COC(=O)C(=O)/C=C/CO | 0.0 |
| COC(=O)C(=O)/C=C\CO | 1.1 |

C9H10S3 (±0.5 kcal/mol):

| isomer | ΔH relative to the lowest isomer listed (kcal/mol) |
| --- | --- |
| CC#CCSSCc1cccs1 | 0.0 |
| C#CCCSSCc1cccs1 | 2.8 |
| C#C[C@H](C)Sc1scc(C)c1S | 3.4 |

C13H19NO2 (±0.3 kcal/mol):

| isomer | ΔH relative to the lowest isomer listed (kcal/mol) |
| --- | --- |
| CO/C(CC(C)C)=N/COc1ccccc1 | 0.0 |
| CO/C(CC(C)C)=N\COc1ccccc1 | 5.1 |

C12H12ClN3O5 (±0.3 kcal/mol):

| isomer | ΔH relative to the lowest isomer listed (kcal/mol) |
| --- | --- |
| N#C[C@]1(C(=O)c2cc(C(=O)OCCO)n[nH]2)CCO[C@@H]1Cl | 0.0 |
| N#C[C@]1(C(=O)c2cc(C(=O)OCCO)n[nH]2)CCO[C@H]1Cl | 0.9 |

C8H13N3O2S (±0.6 kcal/mol):

| isomer | ΔH relative to the lowest isomer listed (kcal/mol) |
| --- | --- |
| CC(C)c1ccnc(CS(N)(=O)=O)n1 | 0.0 |
| Cc1c(S(N)(=O)=O)cnnc1C(C)C | 30.4 |
| CC(=O)NCC(C)(C)Sc1conn1 | 32.4 |
| O=S(=O)(c1c[nH]nn1)C1CCCCC1 | 32.7 |
| NNc1[nH]ccc1S(=O)(=O)C1CCC1 | 52.1 |

C10H22N4O (±0.2 kcal/mol):

| isomer | ΔH relative to the lowest isomer listed (kcal/mol) |
| --- | --- |
| CN(C)[C@H]1CO[C@H]2CCNC[C@]2(NN)C1 | 0.0 |
| CN(C)[C@H]1CO[C@@H]2CCNC[C@@]2(NN)C1 | 0.8 |
| CN(C)[C@H]1CO[C@@H]2CCNC[C@]2(NN)C1 | 1.7 |
| CN(C)[C@H]1CO[C@H]2CCNC[C@@]2(NN)C1 | 4.2 |